Relaxed molecules: calculated positions (Å); atoms in the order of the SMILES, hydrogens last

atom x y z
N1 1.155 2.504 0.951
C2 0.661 1.396 0.160
O3 1.673 0.753 -0.602
C4 0.074 0.350 1.098
C5 -0.540 -0.859 0.427
C6 0.352 -1.908 -0.275
C7 -0.592 -3.004 0.263
C8 -1.057 -1.997 1.338
C9 -0.382 1.975 -0.772
C10 -0.633 1.414 -2.091
O11 0.170 2.597 -1.942
H12 1.523 3.227 0.344
H13 1.915 2.186 1.540
H14 1.921 1.374 -1.297
H15 -0.672 0.848 1.721
H16 0.880 0.024 1.763
H17 -1.344 -0.555 -0.248
H18 1.329 -1.952 0.204
H19 0.495 -1.823 -1.350
H20 -1.392 -3.219 -0.444
H21 -0.153 -3.940 0.598
H22 -0.441 -2.073 2.235
H23 -2.107 -1.988 1.626
H24 -1.159 2.555 -0.286
H25 -1.591 1.582 -2.564
H26 -0.083 0.533 -2.396

Bonds of each atom but hydrogen, with their lengths:
N1: C2 1.448, H12 1.013, H13 1.013
C2: N1 1.448, O3 1.421, C4 1.523, C9 1.514
O3: C2 1.421, H14 0.964
C4: C2 1.523, C5 1.513, H15 1.092, H16 1.095
C5: C4 1.513, C6 1.546, C8 1.547, H17 1.093
C6: C5 1.546, C7 1.543, H18 1.089, H19 1.088
C7: C6 1.543, C8 1.545, H20 1.089, H21 1.087
C8: C5 1.547, C7 1.545, H22 1.091, H23 1.089
C9: C2 1.514, C10 1.455, O11 1.435, H24 1.085
C10: C9 1.455, O11 1.438, H25 1.082, H26 1.082
O11: C9 1.435, C10 1.438

SMILES: N[C@@](O)(CC1CCC1)[C@@H]1CO1

---

atom x y z
N1 -0.772 0.344 -4.939
C2 -0.469 0.354 -3.579
C3 -0.949 -0.651 -2.735
C4 -0.694 -0.617 -1.375
C5 0.049 0.421 -0.805
C6 0.326 0.540 0.631
C7 0.565 -0.391 1.568
C8 0.695 -0.054 3.010
C9 -0.489 -0.274 3.920
C10 -0.026 1.120 3.600
C11 0.708 -1.859 1.274
F12 1.479 -2.457 2.193
F13 -0.477 -2.501 1.303
F14 1.262 -2.118 0.088
C15 0.492 1.443 -1.652
C16 0.252 1.409 -3.016
H17 -0.126 0.858 -5.515
H18 -0.962 -0.568 -5.318
H19 -1.536 -1.460 -3.151
H20 -1.094 -1.401 -0.750
H21 0.337 1.561 0.995
H22 1.654 -0.292 3.450
H23 -0.300 -0.669 4.906
H24 -1.404 -0.607 3.456
H25 -0.654 1.713 2.953
H26 0.481 1.675 4.373
H27 1.046 2.273 -1.234
H28 0.613 2.208 -3.650

Bonds of each atom but hydrogen, with their lengths:
N1: C2 1.393, H17 1.007, H18 1.006
C2: N1 1.393, C3 1.397, C16 1.396
C3: C2 1.397, C4 1.384, H19 1.083
C4: C3 1.384, C5 1.398, H20 1.079
C5: C4 1.398, C6 1.467, C15 1.399
C6: C5 1.467, C7 1.342, H21 1.084
C7: C6 1.342, C8 1.487, C11 1.504
C8: C7 1.487, C9 1.509, C10 1.499, H22 1.082
C9: C8 1.509, C10 1.503, H23 1.079, H24 1.079
C10: C8 1.499, C9 1.503, H25 1.079, H26 1.078
C11: C7 1.504, F12 1.340, F13 1.348, F14 1.334
F12: C11 1.340
F13: C11 1.348
F14: C11 1.334
C15: C5 1.399, C16 1.385, H27 1.082
C16: C2 1.396, C15 1.385, H28 1.082

Double bond: C6=C7
Aromatic bonds: C2:C3, C2:C16, C3:C4, C4:C5, C5:C15, C15:C16

SMILES: Nc1ccc(/C=C(/C2CC2)C(F)(F)F)cc1

---

atom x y z
C1 2.733 -0.348 -2.547
O2 2.422 -0.924 -1.295
C3 1.083 -0.710 -0.928
C4 0.911 -1.321 0.456
O5 1.366 -2.654 0.454
C6 1.700 -0.524 1.431
N7 2.291 0.095 2.207
C8 -0.559 -1.366 0.889
C9 -1.262 -0.037 0.839
C10 -2.074 0.290 -0.247
C11 -2.714 1.522 -0.327
C12 -2.527 2.425 0.703
F13 -3.142 3.617 0.639
C14 -1.736 2.139 1.801
C15 -1.108 0.901 1.863
H16 3.777 -0.561 -2.746
H17 2.115 -0.777 -3.339
H18 2.582 0.734 -2.523
H19 0.840 0.356 -0.910
H20 0.403 -1.219 -1.623
H21 2.211 -2.657 -0.010
H22 -0.588 -1.788 1.892
H23 -1.045 -2.077 0.220
H24 -2.218 -0.432 -1.041
H25 -3.349 1.780 -1.160
H26 -1.623 2.870 2.586
H27 -0.484 0.667 2.715

Bonds of each atom but hydrogen, with their lengths:
C1: O2 1.413, H16 1.084, H17 1.092, H18 1.093
O2: C1 1.413, C3 1.405
C3: O2 1.405, C4 1.523, H19 1.093, H20 1.097
C4: C3 1.523, O5 1.409, C6 1.486, C8 1.533
O5: C4 1.409, H21 0.964
C6: C4 1.486, N7 1.155
N7: C6 1.155
C8: C4 1.533, C9 1.504, H22 1.089, H23 1.091
C9: C8 1.504, C10 1.395, C15 1.397
C10: C9 1.395, C11 1.391, H24 1.083
C11: C10 1.391, C12 1.382, H25 1.079
C12: C11 1.382, F13 1.343, C14 1.383
F13: C12 1.343
C14: C12 1.383, C15 1.390, H26 1.079
C15: C9 1.397, C14 1.390, H27 1.082

Triple bond: C6#N7
Aromatic bonds: C9:C10, C9:C15, C10:C11, C11:C12, C12:C14, C14:C15

SMILES: COC[C@@](O)(C#N)Cc1ccc(F)cc1